## Electron affinities of radicals (computed, isolated molecules, 298.15 K, ±0.4 kcal/mol)

| radical | anion | electron affinity (kcal/mol) |
| --- | --- | --- |
| [CH2]S(=O)C=CCO | [CH2-]S(=O)C=CCO | 49.9 |
| CS(=O)C=CC[O] | CS(=O)C=CC[O-] | 59.8 |